Geometry (computed, gas phase, Å, at the energy minimum)

23
C9H11NO2
H -2.517 -2.056 1.194
H 0.388 2.418 -1.178
H -0.835 1.885 1.355
H 0.713 2.729 1.263
O -1.561 -2.045 1.058
H 0.347 -1.358 -2.909
H -1.141 -1.228 -2.008
C 0.717 0.796 0.298
H 0.393 -2.510 -0.621
C 0.623 -1.457 -0.775
H 0.735 -1.090 1.344
C -0.090 -0.920 -2.010
H 1.810 0.762 0.365
C -0.015 0.576 -2.086
C -1.242 -0.779 0.718
C 0.601 1.255 2.730
O -2.073 0.086 0.616
H -0.283 1.046 -3.024
C 0.346 1.341 -1.056
C 0.244 -0.649 0.475
H 1.702 -1.370 -0.909
C 0.244 1.755 1.403
N 0.894 0.814 3.758
SMILES: N#CC[C@@H]1C=CCC[C@@H]1C(=O)O

23
C9H11NO2
H 1.953 -1.592 1.029
C 1.048 -1.796 -0.888
O -0.805 2.735 0.023
H -2.689 -0.404 -1.369
C -0.653 0.045 -0.780
C -0.184 1.984 0.732
H -0.134 -0.044 1.312
H 2.197 0.820 1.020
N -2.620 -1.723 1.490
O 0.331 2.369 1.915
H -2.555 0.918 -0.216
C 1.643 0.374 0.196
C -2.435 -0.994 0.611
C -2.158 -0.060 -0.481
H -0.746 -1.821 -1.963
H 1.917 0.907 -0.718
H 3.013 -1.210 -0.307
H 0.098 3.300 2.025
C 0.136 0.542 0.428
H -0.563 0.792 -1.574
C -0.118 -1.273 -1.269
C 1.988 -1.102 0.052
H 1.340 -2.766 -1.267
SMILES: N#CC[C@@H]1C=CCC[C@H]1C(=O)O

18
C5H9NO3
C 0.144 0.024 -0.677
O -0.440 1.896 0.678
O 0.434 -2.679 -0.492
C -0.095 1.484 -0.410
C 0.125 -2.079 0.523
N -0.035 -0.732 0.527
H -0.511 2.128 -2.394
H -0.373 -2.092 2.641
C -0.103 -2.775 1.839
H -0.424 3.722 -0.245
H -0.895 -3.509 1.708
H 1.149 -0.111 -1.085
C 0.113 2.447 -1.554
H 1.156 2.365 -1.878
H -0.311 -0.228 1.352
H 0.804 -3.309 2.110
O -0.193 3.757 -1.182
H -0.543 -0.308 -1.461
SMILES: CC(=O)NCC(=O)CO

54
C15H33N5O
H 0.572 1.798 4.171
H 0.782 2.841 1.306
H 1.203 -1.357 1.938
H -0.067 0.533 -2.224
H 1.193 -1.858 -5.399
C -0.560 -0.436 -4.061
C 0.415 -2.440 -4.908
H -2.853 -0.593 -2.645
H 0.212 0.105 -4.610
H -0.637 -3.526 -2.832
N 4.041 0.121 4.124
C -2.513 0.303 -0.767
H -0.781 -1.079 2.633
N -0.114 3.850 2.791
H -2.241 -2.457 -1.243
C 1.714 -0.616 1.319
N 3.236 -0.588 3.186
H 2.376 -1.186 0.667
H 0.823 3.946 3.169
H 1.175 1.068 0.087
H -0.403 -2.602 -5.629
C 0.704 0.158 0.471
C 2.612 0.247 2.195
C -1.307 -0.703 1.758
H 4.975 0.173 3.741
H -2.321 -0.452 2.073
N -0.138 2.882 1.732
H 3.688 1.068 4.215
H -3.073 -0.399 -0.144
C -1.980 -0.453 -1.995
H 0.480 -0.443 -0.407
C -0.419 1.557 2.281
H 2.536 -1.093 3.714
H -1.373 -1.520 1.039
C -0.962 0.334 -2.814
H 0.550 0.128 3.631
C -0.633 0.527 1.145
H -1.382 1.302 -3.102
C -1.591 1.170 0.111
C -1.460 -1.865 -1.727
H 0.828 -3.411 -4.637
H -0.367 4.738 2.381
H -1.363 1.649 2.826
H -1.433 -0.534 -4.733
H -3.258 1.006 -1.149
H -2.261 1.818 0.681
C -1.049 -2.535 -3.027
O 1.956 1.390 2.750
N -0.035 -1.749 -3.716
H 3.406 0.695 1.596
H -0.599 -1.856 -1.060
H -1.023 1.853 -0.523
H -1.938 -2.668 -3.671
C 0.660 1.160 3.293
SMILES: CN1CCC(CC[C@@]2(C)CC[C@H](NN)OC[C@H]2NN)CC1

31
C11H18O2
H 0.882 -2.801 -0.405
H -1.946 -1.481 -0.497
H 0.078 -1.019 -3.617
C -0.589 0.580 0.330
H 0.510 -4.104 -1.539
H 2.336 2.522 2.579
H -2.426 -3.338 -2.076
C 0.517 -1.726 -2.911
H 1.508 0.754 0.954
H -0.708 2.618 1.944
H 2.131 4.982 2.876
C 0.947 3.488 4.010
H -1.633 -0.393 -1.853
H 0.373 4.904 2.406
H -2.135 -2.238 -3.429
O -1.741 0.941 0.361
C 0.526 1.189 1.078
C -0.541 -2.262 -1.951
O -0.157 -0.456 -0.412
C 0.308 2.240 1.874
H -0.078 3.352 4.322
C -1.174 -1.117 -1.178
C 1.215 4.413 2.869
H 1.314 -1.219 -2.370
C -1.659 -2.939 -2.741
C 0.087 -3.265 -0.986
H 0.957 -2.544 -3.482
H -1.257 -3.766 -3.328
C 1.335 2.919 2.664
H 1.679 3.423 4.799
H -0.660 -3.657 -0.293
SMILES: CC(C)(C)COC(=O)/C=C/C1CC1